Isomers (calculated, isolated molecules, 298.15 K)

C6H9NOS (±0.19 kcal/mol)

isomer: enthalpy above the lowest of these (kcal/mol)
CS/C=C\[C@H](O)CC#N: 0.0
CS/C=C/[C@H](O)CC#N: 0.5

C15H19F3N2O3Si (±0.3 kcal/mol)

C[Si@](CCO)(COC(F)(F)F)[C@H](CO)c1cccc2nccnc12: 0.9
C[Si@](CCO)(COC(F)(F)F)[C@@H](CO)c1cccc2nccnc12: 0.0

C11H16N2O (±0.6 kcal/mol)

CC(=O)Nc1cccnc1C(C)(C)C: 1.3
CC(=O)Nc1ncccc1C(C)(C)C: 0.0
C=C(N)c1ccc(OC)c(N(C)C)c1: 41.8
CC(C)c1cc(C(C)C)nc(C=O)n1: 10.9
c1ncc(COC2CCCCC2)cn1: 22.5

C11H23ClN2Si (±0.2 kcal/mol)

CN1[C@H](N)CC[C@H](Cl)[C@@]2([Si](C)(C)C)C[C@H]12: 15.0
CN1[C@@H](N)CC[C@H](Cl)[C@]2([Si](C)(C)C)C[C@H]12: 0.2
CN1[C@H](N)CC[C@@H](Cl)[C@]2([Si](C)(C)C)C[C@H]12: 0.0
CN1[C@H](N)CC[C@H](Cl)[C@]2([Si](C)(C)C)C[C@H]12: 2.4

C10H17NO2 (±0.2 kcal/mol)

CC(=O)[C@H]1C[C@@H](N(C)C)CCC1=O: 0.1
CC(=O)[C@H]1C[C@H](N(C)C)CCC1=O: 0.0

C8H13NO (±0.2 kcal/mol)

NCC(=O)/C=C\CC1CC1: 2.0
NCC(=O)/C=C/CC1CC1: 0.0

C5H11FOSi (±0.18 kcal/mol)

C[Si](C)(C)[C@H]1O[C@H]1F: 0.0
C[Si](C)(C)[C@H]1O[C@@H]1F: 0.1

C15H21FN2O (±0.3 kcal/mol)

Nc1c(F)cccc1CN[C@H]1C[C@@H]2CCCC[C@H]2O1: 2.0
Nc1c(F)cccc1CN[C@H]1C[C@H]2CCCC[C@H]2O1: 3.9
Nc1c(F)cccc1CN[C@H]1C[C@H]2CCCC[C@@H]2O1: 1.5
Nc1c(F)cccc1CN[C@H]1C[C@@H]2CCCC[C@@H]2O1: 0.0